Conformers, calculated (isolated molecules, atoms numbered as in the SMILES, hydrogens last, ±0.1 kcal/mol)

CC(=O)NC#COC(=O)[C@@H]1[C@@H](Cl)CC[C@]1(O)/C(=C\F)OC(F)(F)F

| conformer | shape | relative energy (kcal/mol) |
| --- | --- | --- |
| 1 | C1-C2-N4-C5 -177°; C6-O7-C8-O9 24°; O7-C8-C10-C11 -148°; C14-C15-O16-H35 -177°; C14-C15-C17-C18 165° | 0.00 |
| 2 | C1-C2-N4-C5 -1°; C6-O7-C8-O9 2°; O7-C8-C10-C11 27°; C14-C15-O16-H35 179°; C14-C15-C17-C18 -19° | 0.11 |
| 3 | C1-C2-N4-C5 1°; C6-O7-C8-O9 5°; O7-C8-C10-C11 -175°; C14-C15-O16-H35 179°; C14-C15-C17-C18 144° | 0.25 |
| 4 | C1-C2-N4-C5 -176°; C6-O7-C8-O9 0°; O7-C8-C10-C11 -26°; C14-C15-O16-H35 174°; C14-C15-C17-C18 -103° | 1.26 |
| 5 | C1-C2-N4-C5 1°; C6-O7-C8-O9 3°; O7-C8-C10-C11 -139°; C14-C15-O16-H35 -67°; C14-C15-C17-C18 172° | 1.84 |

CC(=O)NC#Cc1cnncn1

| conformer | shape | relative energy (kcal/mol) |
| --- | --- | --- |
| 1 | C1-C2-N4-C5 0° | 0.00 |
| 2 | C1-C2-N4-C5 0° | 0.38 |
| 3 | C1-C2-N4-C5 178° | 1.70 |

CC(=O)NC#Cc1nc(OCc2nnnn2B(O)O)nc(Cl)c1O

| conformer | shape | relative energy (kcal/mol) |
| --- | --- | --- |
| 1 | C1-C2-N4-C5 -178°; N8-C9-O10-C11 -5°; C9-O10-C11-C12 -72°; O10-C11-C12-N13 140°; N15-N16-B17-O18 6°; hydrogen bond O18-H···N15 2.22 Å; hydrogen bond O24-H···O3 1.99 Å | 0.00 |
| 2 | C1-C2-N4-C5 1°; N8-C9-O10-C11 3°; C9-O10-C11-C12 -68°; O10-C11-C12-N13 138°; N15-N16-B17-O18 -175°; hydrogen bond O19-H···N15 2.24 Å | 0.26 |
| 3 | C1-C2-N4-C5 -178°; N8-C9-O10-C11 172°; C9-O10-C11-C12 -74°; O10-C11-C12-N13 140°; N15-N16-B17-O18 7°; hydrogen bond O18-H···N15 2.23 Å; hydrogen bond O24-H···O3 2.01 Å | 0.56 |
| 4 | C1-C2-N4-C5 179°; N8-C9-O10-C11 -5°; C9-O10-C11-C12 -171°; O10-C11-C12-N13 -115°; N15-N16-B17-O18 7°; hydrogen bond O24-H···O3 2.02 Å | 0.96 |
| 5 | C1-C2-N4-C5 0°; N8-C9-O10-C11 10°; C9-O10-C11-C12 72°; O10-C11-C12-N13 -131°; N15-N16-B17-O18 -15° | 5.24 |

CC(=O)NC#Cc1ncon1

| conformer | shape | relative energy (kcal/mol) |
| --- | --- | --- |
| 1 | C1-C2-N4-C5 0° | 0.00 |
| 2 | C1-C2-N4-C5 0° | 0.01 |
| 3 | C1-C2-N4-C5 -177° | 2.65 |

CC(=O)N/C(=C(/C#N)c1cc[nH]n1)c1ccnc2nc(O)cnc12

| conformer | shape | relative energy (kcal/mol) |
| --- | --- | --- |
| 1 | C1-C2-N4-C5 178°; C2-N4-C5-C6 172°; C5-C6-C9-C10 -179°; N4-C5-C14-C15 117°; N19-C20-O21-H34 0°; hydrogen bond N4-H···N13 1.89 Å | 0.00 |
| 2 | C1-C2-N4-C5 179°; C2-N4-C5-C6 171°; C5-C6-C9-C10 -180°; N4-C5-C14-C15 117°; N19-C20-O21-H34 0°; hydrogen bond N4-H···N13 1.89 Å | 0.11 |
| 3 | C1-C2-N4-C5 1°; C2-N4-C5-C6 -153°; C5-C6-C9-C10 174°; N4-C5-C14-C15 61°; N19-C20-O21-H34 1°; hydrogen bond N4-H···N13 1.94 Å | 3.12 |

CC(=O)N/C(=C/F)[C@@H]1CCC[C@]1(S)OCN(O)C(F)F

| conformer | shape | relative energy (kcal/mol) |
| --- | --- | --- |
| 1 | C1-C2-N4-C5 12°; C2-N4-C5-C6 -62°; N4-C5-C8-C9 100°; C11-C12-S13-H33 -163°; C11-C12-O14-C15 82°; hydrogen bond N4-H···O14 2.06 Å; hydrogen bond O17-H···O3 1.75 Å | 0.00 |
| 2 | C1-C2-N4-C5 -176°; C2-N4-C5-C6 4°; N4-C5-C8-C9 62°; C11-C12-S13-H33 166°; C11-C12-O14-C15 63°; hydrogen bond N4-H···O14 1.94 Å | 2.42 |
| 3 | C1-C2-N4-C5 163°; C2-N4-C5-C6 54°; N4-C5-C8-C9 -161°; C11-C12-S13-H33 176°; C11-C12-O14-C15 48°; hydrogen bond O17-H···O3 1.88 Å | 2.64 |
| 4 | C1-C2-N4-C5 176°; C2-N4-C5-C6 -11°; N4-C5-C8-C9 -156°; C11-C12-S13-H33 -40°; C11-C12-O14-C15 62° | 4.36 |
| 5 | C1-C2-N4-C5 -170°; C2-N4-C5-C6 166°; N4-C5-C8-C9 -148°; C11-C12-S13-H33 171°; C11-C12-O14-C15 61°; hydrogen bond O17-H···O14 2.16 Å | 6.89 |